Electron affinities of radicals (computed, gas phase, 298.15 K, machine-learned potential, ±2 kJ/mol)

| radical | anion | electron affinity (kJ/mol) |
| --- | --- | --- |
| CS[CH]C(=O)c1cccc(Cl)c1 | CS[CH-]C(=O)c1cccc(Cl)c1 | 211.4 |